Computed bonds broken and formed (isolated molecules, 298.15 K, bond dissociation enthalpies in kcal/mol, ±0.6 kcal/mol)

CC(=O)NC1CCCC1C(C)(C)C + hydrogen chloride, Cl -> CC(=O)NC1CCCC1Cl + isobutane, CC(C)C
Broken: C-C in CC(=O)NC1CCCC1C(C)(C)C 82.8, Cl-H in hydrogen chloride, Cl 103.0
Formed: C-Cl in CC(=O)NC1CCCC1Cl 84.5, C-H in isobutane, CC(C)C 96.8
ΔH = 185.8 - 181.3 = 4.5 kcal/mol

CC(=O)NC1CCCC1C(N)=O + hydrogen peroxide, OO -> NC(=O)O + CC(=O)NC1CCCC1O
Broken: C-C in CC(=O)NC1CCCC1C(N)=O 89.7, O-O in hydrogen peroxide, OO 50.1
Formed: C-O in NC(=O)O 109.2, C-O in CC(=O)NC1CCCC1O 96.8
ΔH = 139.8 - 206.0 = -66.2 kcal/mol